**Calculated bonds broken and formed (gas phase, 298.15 K, bond dissociation enthalpies in kcal/mol, from a machine-learned potential, ±0.5 kcal/mol)**

Cc1cncnc1CN + [H][H] → CN + Cc1cncnc1: ΔH -2.9 kcal/mol
  broken: C-C in Cc1cncnc1CN 91.7, H-H in [H][H] 104.1
  formed: C-H in CN 92.7, C-H in Cc1cncnc1 106.0

Cc1cnn(C)n1 + C → CCc1cnn(C)n1 + [H][H]: ΔH 12.9 kcal/mol
  broken: C-H in Cc1cnn(C)n1 92.1, C-H in C 104.7
  formed: C-C in CCc1cnn(C)n1 79.8, H-H in [H][H] 104.1

Cc1cnnc(C#N)c1 + N → CN + N#Cc1cccnn1: ΔH 15.3 kcal/mol
  broken: C-C in Cc1cnnc(C#N)c1 104.6, N-H in N 107.2
  formed: C-N in CN 84.2, C-H in N#Cc1cccnn1 112.3

Cc1cnnc(C=O)c1 + ClCl → Cl + Cc1cc(C=O)nnc1Cl: ΔH -29.8 kcal/mol
  broken: H-C in Cc1cnnc(C=O)c1 108.7, Cl-Cl in ClCl 57.8
  formed: H-Cl in Cl 103.0, C-Cl in Cc1cc(C=O)nnc1Cl 93.3

Cc1cnno1 + CCl → CCc1cnno1 + Cl: ΔH -7.1 kcal/mol
  broken: C-H in Cc1cnno1 91.1, C-Cl in CCl 83.6
  formed: C-C in CCc1cnno1 78.8, H-Cl in Cl 103.0